Relaxed molecules: calculated positions (bohr); atoms in no particular order

Positions:
Cl1 2.649 3.233 -5.982
H2 -3.690 2.840 -1.962
F3 0.221 -3.375 7.327
C4 -0.041 -2.830 0.542
H5 3.607 0.087 -3.002
C6 -0.327 1.308 2.411
C7 0.068 -2.345 5.017
N8 -2.003 -2.250 -5.721
H9 0.294 -5.932 3.179
H10 3.057 3.088 -1.563
H11 -0.210 1.403 6.490
H12 -1.764 4.160 -3.991
C13 -0.323 1.010 -2.337
C14 -1.235 -0.834 -4.244
C15 -0.275 -0.223 0.268
C16 0.130 -3.913 2.931
N17 -1.859 3.286 -2.290
H18 -0.522 3.328 2.193
H19 -0.019 -4.041 -1.104
C20 -0.161 0.251 4.808
C21 2.403 1.748 -2.972

Bonds of each atom but hydrogen, with their lengths:
Cl1: C21 3.365
F3: C7 2.534
C4: C15 2.632, C16 2.629, H19 2.044
C6: C15 2.634, H18 2.041, C20 2.625
C7: F3 2.534, C16 2.610, C20 2.614
N8: C14 2.185
C13: C14 2.805, C15 2.882, N17 2.746, C21 2.895
C14: N8 2.185, C13 2.805
C15: C4 2.632, C6 2.634, C13 2.882
C16: C4 2.629, C7 2.610, H9 2.041
N17: H2 1.913, H12 1.915, C13 2.746
C20: C6 2.625, C7 2.614, H11 2.039
C21: Cl1 3.365, H5 2.052, H10 2.051, C13 2.895

Triple bond: N8#C14
Aromatic bonds: C4:C15, C4:C16, C6:C15, C6:C20, C7:C16, C7:C20

SMILES: N#C[C@](N)(CCl)c1ccc(F)cc1

Atoms in the order of the SMILES: N8, C14, C13, N17, C21, Cl1, C15, C4, C16, C7, F3, C20, C6


Positions:
C1 3.713 0.261 0.115
F2 6.220 -0.380 -0.081
C3 -1.665 0.541 0.154
H4 -1.251 -3.350 -1.071
H5 3.375 0.817 2.073
C6 -0.181 -1.679 -0.536
H7 -5.253 -1.248 -0.427
H8 3.390 1.856 -1.153
H9 -0.767 2.291 0.707
C10 -4.175 0.406 0.099
F11 -5.628 2.368 0.705
N12 2.220 -1.883 -0.579

Bonds of each atom but hydrogen, with their lengths:
C1: F2 2.595, H5 2.063, H8 2.063, N12 2.703
F2: C1 2.595
C3: C6 2.758, H9 2.043, C10 2.514
C6: C3 2.758, H4 2.055, N12 2.410
C10: C3 2.514, H7 2.043, F11 2.516
F11: C10 2.516
N12: C1 2.703, C6 2.410

Double bonds: C3=C10, C6=N12

SMILES: F/C=C/C=N\CF

Atoms in the order of the SMILES: F11, C10, C3, C6, N12, C1, F2